# Electron affinities of radicals (calculated, isolated molecules, 298.15 K, ±1.5 kJ/mol)

radical	anion	electron affinity (kJ/mol)
[C]#C	[C-]#C	287
[C]#CB(O)O	[C-]#CB(O)O	332
C#CB([O])O	C#CB([O-])O	329
[C]#CBr	[C-]#CBr	329
[C]#CC	[C-]#CC	266